## Isomers, computed (gas phase, 298.15 K)

### C9H16N2O4S (±1.1 kJ/mol)

isomer: relative enthalpy (kJ/mol)
- CN[C@@H]1NC[C@@](C=O)(C(=O)OC)C[C@H](O)S1: 0.0
- CN[C@@H]1NC[C@@](C=O)(C(=O)OC)C[C@@H](O)S1: 15.8
- CN[C@@H]1NC[C@](C=O)(C(=O)OC)C[C@@H](O)S1: 9.7
- CN[C@@H]1NC[C@](C=O)(C(=O)OC)C[C@H](O)S1: 22.3

### C12H14N2OS (±3 kJ/mol)

- CSCOCCc1cncc2cnccc12: 87.4
- CSCC(=O)N(C)Cc1ccc(C#N)cc1: 40.8
- CN(/C=C/[S@@](C)=O)Cc1ccc(C#N)cc1: 201.7
- CC(C)(C)CC(=O)c1nc2cnccc2s1: 0.0

### C8H13BO3 (±2 kJ/mol)

- C=CC[C@@H](C=C)O/C=C\B(O)O: 0.0
- C=CC/C=C/[C@@H](OC=C)B(O)O: 30.5

### C21H32OSi (±1.4 kJ/mol)

- C[Si](C)(C)[C@@H]1CC[C@@H]2C[C@H](CC(=O)c3ccccc3)CC[C@@H]2C1: 0.0
- C[Si](C)(C)[C@@H]1CC[C@@H]2C[C@@H](CC(=O)c3ccccc3)CC[C@@H]2C1: 22.1
- C[Si](C)(C)[C@@H]1CC[C@@H]2C[C@H](CC(=O)c3ccccc3)CC[C@H]2C1: 13.2
- C[Si](C)(C)[C@@H]1CC[C@@H]2C[C@@H](CC(=O)c3ccccc3)CC[C@H]2C1: 20.2

### C15H19N3O4S (±1.4 kJ/mol)

- CC(=O)[C@@H]1C[C@@H]2C[C@](O)(NC(=O)c3cc(C(N)=O)sn3)C[C@@H]2C1: 4.0
- CC(=O)[C@H]1C[C@@H]2C[C@@](O)(NC(=O)c3cc(C(N)=O)sn3)C[C@H]2C1: 34.1
- CC(=O)[C@H]1C[C@@H]2C[C@@](O)(NC(=O)c3cc(C(N)=O)sn3)C[C@@H]2C1: 0.0
- CC(=O)[C@@H]1C[C@@H]2C[C@@](O)(NC(=O)c3cc(C(N)=O)sn3)C[C@@H]2C1: 3.5

### C11H18N2Si (±1 kJ/mol)

- C/N=C(\Cc1ccncc1)[Si](C)(C)C: 0.7
- C/N=C(/Cc1ccncc1)[Si](C)(C)C: 0.0